# Electron affinities of radicals (computed, gas phase, 298.15 K, ±0.5 kcal/mol)

radical: anion; electron affinity (kcal/mol)
- [NH]N1CCC(O)C1: [NH-]N1CCC(O)C1; 9.3
- O=C(O)[C]1CCN(C2CC2)C1: O=C(O)[C-]1CCN(C2CC2)C1; 36.7
- O=C(O)[C]1CCN(Cc2ccccc2)C1: O=C(O)[C-]1CCN(Cc2ccccc2)C1; 38.3
- O=C(O)[C]1CCN(O)C1: O=C(O)[C-]1CCN(O)C1; 39.0
- O=C(O)[C]1CCN(CO)C1: O=C(O)[C-]1CCN(CO)C1; 39.8
- O=C(O)[C]1CCN(c2ccccc2)C1: O=C(O)[C-]1CCN(c2ccccc2)C1; 44.0
- O=C(O)[C]1CCN(C(F)(F)F)C1: O=C(O)[C-]1CCN(C(F)(F)F)C1; 45.5
- NN1CCC([O])C1: NN1CCC([O-])C1; 48.9
- [O]CN1CCC(C(=O)O)C1: O=C(O)C1CCN(C[O-])C1; 63.1
- [O]C(=O)C1CCN(C2CC2)C1: O=C([O-])C1CCN(C2CC2)C1; 79.4
- [O]C(=O)C1CCN(Cc2ccccc2)C1: O=C([O-])C1CCN(Cc2ccccc2)C1; 80.7
- [O]C(=O)C1CCN(O)C1: O=C([O-])C1CCN(O)C1; 80.7
- [O]C(=O)C1CCN(c2ccccc2)C1: O=C([O-])C1CCN(c2ccccc2)C1; 82.7
- [O]C(=O)C1CCN(CO)C1: O=C([O-])C1CCN(CO)C1; 82.8
- [O]C(=O)C1CCN(C(F)(F)F)C1: O=C([O-])C1CCN(C(F)(F)F)C1; 88.3